## Geometry, computed (isolated molecules, Å, at the energy minimum)

### O[C@@]1(Sc2ccccc2)CC[C@H](F)C1, C11H13FOS

27
C11H13FOS
O -0.781 1.244 1.019
C 0.547 0.857 0.728
S 0.913 -0.832 1.336
C -0.337 -1.720 0.449
C -1.610 -1.870 1.005
C -2.603 -2.550 0.305
C -2.327 -3.091 -0.946
C -1.057 -2.954 -1.497
C -0.064 -2.272 -0.804
C 0.846 1.070 -0.760
C 1.058 2.582 -0.829
C 1.914 2.859 0.394
F 3.248 2.587 0.067
C 1.460 1.855 1.455
H -1.372 0.652 0.542
H -1.807 -1.457 1.985
H -3.586 -2.660 0.740
H -3.097 -3.622 -1.487
H -0.839 -3.380 -2.467
H 0.926 -2.163 -1.225
H 1.764 0.549 -1.028
H 0.038 0.703 -1.392
H 1.546 2.923 -1.739
H 0.104 3.099 -0.722
H 1.887 3.893 0.730
H 2.337 1.373 1.884
H 0.893 2.324 2.256

Rotational constants (GHz): 1.474, 0.338, 0.328

### O[C@@]12C[C@@H]3[C@@H](NCN[C@H]3F)NC[C@H]1CCO2, C10H18FN3O2

34
C10H18FN3O2
O 1.142 -1.197 0.472
C -0.166 -0.958 0.939
C -0.355 0.469 1.417
C -0.370 1.619 0.381
C -0.175 1.327 -1.123
N 1.197 0.879 -1.361
C 2.151 1.928 -0.973
N 2.036 2.279 0.423
C 0.695 2.644 0.791
F 0.407 3.850 0.166
N -1.078 0.406 -1.786
C -0.984 -1.022 -1.498
C -1.214 -1.454 -0.062
C -1.131 -2.969 0.142
C -0.596 -3.111 1.576
O -0.367 -1.782 2.054
H 1.314 -0.559 -0.252
H 0.437 0.637 2.151
H -1.292 0.489 1.972
H -1.334 2.127 0.456
H -0.342 2.294 -1.616
H 1.287 0.689 -2.354
H 1.985 2.840 -1.555
H 3.159 1.571 -1.164
H 2.362 1.527 1.017
H 0.664 2.820 1.866
H -2.029 0.734 -1.691
H -1.713 -1.515 -2.143
H -0.004 -1.377 -1.816
H -2.186 -1.084 0.279
H -2.095 -3.455 0.009
H -0.431 -3.401 -0.573
H -1.309 -3.573 2.255
H 0.337 -3.674 1.600

Rotational constants (GHz): 1.065, 0.400, 0.364

### O[C@@]12CCC[C@@H](C(F)F)[C@H]1CNCC2, C10H17F2NO

31
C10H17F2NO
O 1.588 -0.385 -0.386
C 0.519 0.550 -0.523
C 0.025 0.428 -1.957
C -0.570 -0.949 -2.229
C -1.678 -1.293 -1.233
C -1.207 -1.182 0.224
C -0.300 -2.352 0.551
F -1.046 -3.497 0.508
F 0.182 -2.268 1.826
C -0.633 0.227 0.448
C -0.244 0.590 1.898
N 1.193 0.850 1.969
C 1.532 2.072 1.235
C 1.024 1.958 -0.218
H 1.842 -0.316 0.550
H -0.728 1.201 -2.133
H 0.863 0.622 -2.629
H -0.970 -0.986 -3.243
H 0.225 -1.693 -2.179
H -2.511 -0.599 -1.369
H -2.064 -2.294 -1.423
H -2.070 -1.304 0.886
H 0.547 -2.474 -0.114
H -1.449 0.896 0.159
H -0.485 -0.219 2.581
H -0.814 1.476 2.212
H 1.489 0.928 2.932
H 1.095 2.959 1.710
H 2.615 2.185 1.254
H 0.210 2.665 -0.388
H 1.820 2.200 -0.921

Rotational constants (GHz): 1.028, 0.648, 0.480

### O[C@@]12CCC[C@H](C(F)F)[C@H]1CNCC2, C10H17F2NO

31
C10H17F2NO
O 1.094 -0.925 -1.223
C 0.905 0.250 -0.422
C 0.543 1.431 -1.316
C -0.734 1.172 -2.103
C -1.886 0.819 -1.170
C -1.528 -0.369 -0.276
C -2.684 -0.726 0.627
F -2.967 0.301 1.480
F -3.811 -0.943 -0.109
C -0.256 -0.075 0.529
C 0.149 -1.194 1.485
N 1.343 -0.793 2.221
C 2.486 -0.606 1.336
C 2.172 0.531 0.381
H 1.811 -0.748 -1.837
H 0.417 2.316 -0.685
H 1.382 1.637 -1.988
H -0.569 0.349 -2.801
H -0.991 2.051 -2.695
H -2.120 1.678 -0.536
H -2.782 0.590 -1.746
H -1.348 -1.248 -0.902
H -2.521 -1.617 1.230
H -0.429 0.821 1.132
H 0.297 -2.118 0.908
H -0.639 -1.370 2.216
H 1.558 -1.489 2.922
H 3.357 -0.358 1.940
H 2.718 -1.511 0.758
H 3.003 0.692 -0.312
H 2.033 1.450 0.954

Rotational constants (GHz): 1.040, 0.552, 0.420

### O[C@@]12CCC[C@@H](/C=N/c3nc4nccnc4[nH]3)[C@H]1C2, C13H15N5O

34
C13H15N5O
O 0.744 0.139 -2.204
C 0.665 -1.216 -2.584
C 1.986 -1.597 -3.187
C 2.904 -1.946 -1.965
C 2.435 -1.418 -0.581
C 0.965 -1.861 -0.185
C 0.347 -0.849 0.713
N -0.528 -0.003 0.312
C -1.016 0.887 1.265
N -0.783 0.903 2.555
C -1.515 1.975 3.013
N -1.618 2.416 4.260
C -2.413 3.484 4.380
C -3.080 4.088 3.308
N -2.985 3.652 2.044
C -2.198 2.601 1.945
N -1.858 1.877 0.833
C 0.321 -2.202 -1.509
C -0.731 -1.769 -2.520
H 0.100 0.297 -1.500
H 1.897 -2.466 -3.838
H 2.391 -0.772 -3.771
H 3.910 -1.562 -2.132
H 3.000 -3.032 -1.899
H 2.483 -0.331 -0.590
H 3.133 -1.773 0.178
H 1.044 -2.774 0.411
H 0.681 -0.830 1.752
H -2.535 3.888 5.376
H -3.709 4.950 3.478
H -2.157 2.023 -0.115
H 0.670 -3.187 -1.798
H -1.070 -2.561 -3.172
H -1.482 -1.033 -2.271

Rotational constants (GHz): 1.255, 0.165, 0.156

### O[C@@]12CCC[C@H](/C=N/c3nc4nccnc4[nH]3)[C@@H]1C2, C13H15N5O

34
C13H15N5O
O -3.317 -1.419 -3.298
C -2.246 -1.397 -2.393
C -1.671 -2.749 -2.064
C -0.376 -2.655 -1.264
C 0.627 -1.761 -1.982
C 0.149 -0.314 -2.102
C 0.426 0.519 -0.890
N 0.957 0.037 0.168
C 1.163 0.929 1.216
N 1.044 2.236 1.216
C 1.383 2.603 2.498
N 1.423 3.826 3.009
C 1.799 3.851 4.293
C 2.119 2.711 5.038
N 2.080 1.469 4.534
C 1.712 1.463 3.269
N 1.562 0.404 2.416
C -1.339 -0.192 -2.436
C -2.385 -0.359 -1.341
H -2.991 -1.763 -4.134
H -2.423 -3.339 -1.538
H -1.462 -3.263 -3.008
H 0.043 -3.653 -1.137
H -0.568 -2.266 -0.263
H 0.782 -2.154 -2.990
H 1.589 -1.778 -1.472
H 0.699 0.165 -2.918
H 0.132 1.570 -0.935
H 1.852 4.824 4.763
H 2.414 2.807 6.073
H 1.719 -0.571 2.601
H -1.598 0.539 -3.188
H -3.258 0.272 -1.398
H -2.038 -0.592 -0.344

Rotational constants (GHz): 1.185, 0.153, 0.147